# Geometry, calculated (gas phase, Å, at the energy minimum)

53
C15H29ClN3O3PS
C -0.143 -1.850 1.198
C -0.062 0.356 -0.979
H 4.365 -1.754 0.410
N 1.858 -1.428 -0.870
Cl -1.611 5.136 1.256
H -3.015 4.060 -0.312
C -1.195 -0.741 1.127
H 4.782 -0.597 -1.542
O -1.941 0.210 -2.449
H -0.820 -0.005 3.112
O -3.856 3.559 3.070
C 3.561 -1.304 0.989
H -1.392 -2.188 -2.733
H -2.054 -1.126 0.565
H 3.618 -0.219 0.902
H -3.924 5.152 0.775
H 1.958 0.616 -0.341
H 3.717 -1.570 2.035
H -2.036 -1.274 3.036
C 2.208 -1.819 0.517
H -3.657 0.268 2.008
C 2.015 -2.074 -3.579
N -0.826 -1.712 -2.053
H -3.077 0.938 3.531
S -3.665 3.060 1.741
H 0.046 -2.109 -1.739
C 1.437 -0.032 -1.052
H 1.580 -1.095 -3.783
C -1.019 -0.378 -1.910
H 2.244 -2.917 0.493
H 0.118 0.935 1.054
O -4.765 2.483 1.022
P 2.947 -2.151 -2.006
H -1.427 2.463 -0.127
H 1.231 -2.827 -3.608
H -1.519 2.418 2.336
C -2.778 0.670 2.518
C 4.178 -0.842 -2.413
H 2.728 -2.306 -4.372
H -0.057 1.369 -1.394
C -2.301 1.911 1.766
C -1.810 1.567 0.366
H 3.729 0.071 -2.804
C -3.125 4.418 0.706
N 1.196 -1.313 1.413
C -0.682 0.526 0.428
H 1.766 0.273 -2.046
H 4.842 -1.249 -3.177
H 1.502 -1.426 2.367
H -0.420 -2.556 1.987
C -1.673 -0.376 2.532
H -0.138 -2.412 0.269
H -2.638 1.192 -0.240

Structure: C[C@H]1NC[C@H]2CC[C@H](S(=O)(=O)CCl)C[C@@H]2[C@H](C(N)=O)CN1P(C)C